**Vibrations (calculated, gas phase, harmonic)**

CS[C@@H]1C[C@@H](N[C@]2(NO)C[C@@H](Cl)CN[C@H]2F)[C@@]1(O)F, C10H18ClF2N3O2S

Frequencies (harmonic, cm-1): 25, 32, 58, 87, 93, 116, 124, 146, 162, 183, 189, 214, 218, 220, 229, 270, 283, 303, 352, 360, 389, 409, 431, 442, 459, 469, 494, 519, 542, 563, 612, 627, 631, 670, 721, 722, 739, 755, 793, 838, 885, 914, 916, 923, 949, 960, 972, 980, 988, 1003, 1031, 1046, 1050, 1086, 1099, 1122, 1143, 1149, 1161, 1178, 1199, 1222, 1245, 1257, 1266, 1275, 1299, 1300, 1303, 1315, 1330, 1358, 1369, 1374, 1382, 1386, 1396, 1410, 1415, 1472, 1477, 1481, 1487, 1495, 1502, 1513, 1531, 3035, 3052, 3072, 3078, 3086, 3104, 3104, 3109, 3121, 3128, 3146, 3150, 3156, 3489, 3508, 3541, 3709, 3776
Zero-point energy: 786 kJ/mol
Entropy at 298.15 K (vibrations below 60 cm^-1 counted as 60): 592.6 J/(mol K)
Rotational constants (GHz): 0.634, 0.162, 0.155

N[C@@H]1CCC[C@@]2(N)CNCN[C@H]2[C@@H](OC(F)(F)F)C1, C11H21F3N4O

Frequencies (harmonic, cm-1): 34, 53, 66, 90, 114, 166, 169, 194, 206, 216, 222, 252, 256, 281, 292, 305, 320, 376, 383, 412, 427, 435, 448, 475, 484, 511, 545, 559, 602, 626, 634, 659, 708, 749, 787, 806, 841, 854, 860, 862, 887, 907, 921, 944, 962, 989, 1016, 1028, 1030, 1048, 1055, 1079, 1104, 1116, 1133, 1145, 1151, 1170, 1174, 1183, 1192, 1212, 1217, 1240, 1257, 1262, 1270, 1312, 1320, 1332, 1340, 1352, 1354, 1369, 1371, 1384, 1388, 1393, 1411, 1415, 1424, 1435, 1450, 1479, 1484, 1486, 1493, 1498, 1501, 1513, 1528, 1652, 1658, 2924, 2961, 3005, 3011, 3017, 3027, 3043, 3055, 3072, 3078, 3087, 3103, 3104, 3109, 3142, 3477, 3478, 3498, 3522, 3566, 3566
Zero-point energy: 904 kJ/mol
Entropy at 298.15 K (vibrations below 60 cm^-1 counted as 60): 555.5 J/(mol K)
Rotational constants (GHz): 0.448, 0.313, 0.251

N[C@@H]1CCC[C@@]2(N)CNCN[C@H]2[C@H](OC(F)(F)F)C1, C11H21F3N4O

Frequencies (harmonic, cm-1): 35, 52, 72, 80, 123, 171, 175, 203, 215, 238, 249, 268, 273, 286, 305, 310, 329, 347, 379, 399, 424, 443, 461, 489, 513, 517, 527, 540, 608, 618, 642, 647, 693, 746, 755, 787, 834, 857, 873, 892, 922, 925, 945, 967, 978, 998, 1005, 1023, 1036, 1055, 1078, 1083, 1091, 1099, 1121, 1142, 1155, 1169, 1177, 1182, 1190, 1192, 1235, 1241, 1258, 1270, 1281, 1291, 1306, 1310, 1317, 1320, 1344, 1358, 1363, 1376, 1387, 1404, 1407, 1415, 1429, 1436, 1442, 1476, 1483, 1494, 1499, 1506, 1508, 1512, 1534, 1650, 1658, 2897, 2957, 2957, 3019, 3027, 3049, 3056, 3061, 3063, 3068, 3082, 3085, 3093, 3096, 3109, 3482, 3494, 3536, 3565, 3567, 3581
Zero-point energy: 905 kJ/mol
Entropy at 298.15 K (vibrations below 60 cm^-1 counted as 60): 550.9 J/(mol K)
Rotational constants (GHz): 0.448, 0.359, 0.233

COC/C=C/c1ccc(OC)cc1, C11H14O2

Frequencies (harmonic, cm-1): 21, 47, 69, 96, 104, 133, 186, 225, 240, 268, 303, 342, 383, 420, 425, 466, 506, 552, 590, 649, 729, 768, 812, 829, 850, 862, 946, 950, 976, 993, 1004, 1029, 1083, 1104, 1130, 1157, 1183, 1185, 1196, 1214, 1216, 1237, 1279, 1296, 1320, 1333, 1342, 1363, 1400, 1455, 1477, 1480, 1494, 1499, 1506, 1518, 1519, 1555, 1624, 1661, 1706, 2991, 2997, 3023, 3061, 3086, 3091, 3129, 3142, 3158, 3159, 3174, 3190, 3209, 3221
Zero-point energy: 598 kJ/mol
Entropy at 298.15 K (vibrations below 60 cm^-1 counted as 60): 479.2 J/(mol K)
Rotational constants (GHz): 2.846, 0.267, 0.259